Bond strengths (computed, gas phase, 298.15 K, machine-learned potential, ±0.6 kcal/mol):

COC(=O)C1CC(Cc2ccccc2)CCC1=O:

bond: radicals formed, bond dissociation enthalpy (kcal/mol)
- C-H: COC(=O)C1CC(Cc2cc[c]cc2)CCC1=O + [H], 113.0
- C-H: COC(=O)C1CC(Cc2c[c]ccc2)CCC1=O + [H], 112.5
- C-H: COC(=O)C1CC(Cc2[c]cccc2)CCC1=O + [H], 112.3
- C-C: [CH2]C1CCC(=O)C(C(=O)OC)C1 + [c]1ccccc1, 103.9
- C-H: [CH2]OC(=O)C1CC(Cc2ccccc2)CCC1=O + [H], 100.4
- C-O: C[O] + O=[C]C1CC(Cc2ccccc2)CCC1=O, 100.2
- C-H: COC(=O)C1[CH]C(Cc2ccccc2)CCC1=O + [H], 99.5
- C-H: COC(=O)C1CC(Cc2ccccc2)[CH]CC1=O + [H], 99.3
- C-H: COC(=O)C1C[C](Cc2ccccc2)CCC1=O + [H], 97.8
- C-H: COC(=O)C1CC(Cc2ccccc2)C[CH]C1=O + [H], 91.9
- C-H: COC(=O)[C]1CC(Cc2ccccc2)CCC1=O + [H], 91.9
- C-H: COC(=O)C1CC([CH]c2ccccc2)CCC1=O + [H], 88.8
- C-O: [CH3] + [O]C(=O)C1CC(Cc2ccccc2)CCC1=O, 88.7
- C-C: CO[C]=O + O=C1[CH]CC(Cc2ccccc2)CC1, 83.5
- C-C: COC(=O)C1C[CH]CCC1=O + [CH2]c1ccccc1, 77.7

CC(=O)NCC=Cc1ccccc1:

- C-C: [CH]=CCNC(C)=O + [c]1ccccc1, 116.6
- C-H: CC(=O)NCC=Cc1cc[c]cc1 + [H], 113.0
- C-H: CC(=O)NCC=Cc1c[c]ccc1 + [H], 112.6
- C-H: CC(=O)NCC=Cc1[c]cccc1 + [H], 112.1
- C-H: CC(=O)NC[C]=Cc1ccccc1 + [H], 109.5
- N-H: CC(=O)[N]CC=Cc1ccccc1 + [H], 108.1
- C-H: CC(=O)NCC=[C]c1ccccc1 + [H], 102.1
- C-H: [CH2]C(=O)NCC=Cc1ccccc1 + [H], 98.4
- C-N: C[C]=O + [NH]CC=Cc1ccccc1, 96.6
- C-C: [CH2]NC(C)=O + [CH]=Cc1ccccc1, 94.5
- C-C: [CH3] + O=[C]NCC=Cc1ccccc1, 88.1
- C-N: CC([NH])=O + [CH2]C=Cc1ccccc1, 76.3
- C-H: CC(=O)N[CH]C=Cc1ccccc1 + [H], 75.7

CSCC(=O)N(C)CC(C)=O:

- C-H: [CH2]C(=O)CN(C)C(=O)CSC + [H], 96.8
- C-H: [CH2]SCC(=O)N(C)CC(C)=O + [H], 94.9
- C-H: [CH2]N(CC(C)=O)C(=O)CSC + [H], 94.5
- C-N: CSC[C]=O + C[N]CC(C)=O, 92.7
- C-N: CSCC(=O)[N]CC(C)=O + [CH3], 90.5
- C-H: CS[CH]C(=O)N(C)CC(C)=O + [H], 88.1
- C-H: CSCC(=O)N(C)[CH]C(C)=O + [H], 85.6
- C-C: CSCC(=O)N(C)C[C]=O + [CH3], 85.5
- C-N: C[N]C(=O)CSC + [CH2]C(C)=O, 84.7
- C-C: [CH2]SC + CC(=O)CN(C)[C]=O, 79.9
- C-C: [CH2]N(C)C(=O)CSC + C[C]=O, 77.2
- C-S: [CH3] + CC(=O)CN(C)C(=O)C[S], 75.8
- C-S: C[S] + [CH2]C(=O)N(C)CC(C)=O, 70.6